# Calculated conformers (gas phase, atoms numbered as in the SMILES, hydrogens last, ±0.4 kJ/mol)

## C[C@@H](c1ccn[nH]1)[C@@H]1NCCCN1CNc1ccccc1

conformer: shape | ΔE (kJ/mol)
1: C1-C2-C3-C4 -129°; C1-C2-C8-N9 -65°; C12-N13-C14-N15 -50°; N13-C14-N15-C16 -60°; C14-N15-C16-C17 170°; C2 on C8 equatorial; C14 on N13 equatorial | 0.00
2: C1-C2-C3-C4 -137°; C1-C2-C8-N9 -63°; C12-N13-C14-N15 -71°; N13-C14-N15-C16 95°; C14-N15-C16-C17 39°; C2 on C8 equatorial; C14 on N13 equatorial | 6.39
3: C1-C2-C3-C4 18°; C1-C2-C8-N9 -60°; C12-N13-C14-N15 -163°; N13-C14-N15-C16 -180°; C14-N15-C16-C17 17° | 9.46
4: C1-C2-C3-C4 18°; C1-C2-C8-N9 -66°; C12-N13-C14-N15 -87°; N13-C14-N15-C16 166°; C14-N15-C16-C17 -157° | 14.61
5: C1-C2-C3-C4 24°; C1-C2-C8-N9 69°; C12-N13-C14-N15 -168°; N13-C14-N15-C16 -180°; C14-N15-C16-C17 -173° | 14.72

## OCCC/N=C/c1ccc(C(F)(F)F)cc1

1: H17-O1-C2-C3 48°; O1-C2-C3-C4 -71°; C2-C3-C4-N5 59°; C3-C4-N5-C6 126°; N5-C6-C7-C8 -2°; hydrogen bond O1-H···N5 2.01 Å | 0.00
2: H17-O1-C2-C3 -47°; O1-C2-C3-C4 70°; C2-C3-C4-N5 -59°; C3-C4-N5-C6 -128°; N5-C6-C7-C8 -180°; hydrogen bond O1-H···N5 2.00 Å | 0.33
3: H17-O1-C2-C3 -66°; O1-C2-C3-C4 -57°; C2-C3-C4-N5 -63°; C3-C4-N5-C6 116°; N5-C6-C7-C8 -2° | 6.96
4: H17-O1-C2-C3 172°; O1-C2-C3-C4 -65°; C2-C3-C4-N5 -67°; C3-C4-N5-C6 -126°; N5-C6-C7-C8 179° | 8.62
5: H17-O1-C2-C3 67°; O1-C2-C3-C4 62°; C2-C3-C4-N5 180°; C3-C4-N5-C6 121°; N5-C6-C7-C8 1° | 11.11

## OCCC/N=C\c1ccc(C(F)(F)F)cc1

1: H17-O1-C2-C3 47°; O1-C2-C3-C4 -72°; C2-C3-C4-N5 58°; C3-C4-N5-C6 144°; N5-C6-C7-C8 43°; hydrogen bond O1-H···N5 2.01 Å | 0.00
2: H17-O1-C2-C3 51°; O1-C2-C3-C4 -69°; C2-C3-C4-N5 60°; C3-C4-N5-C6 116°; N5-C6-C7-C8 -50°; hydrogen bond O1-H···N5 2.02 Å | 1.54
3: H17-O1-C2-C3 43°; O1-C2-C3-C4 -77°; C2-C3-C4-N5 53°; C3-C4-N5-C6 -151°; N5-C6-C7-C8 144°; hydrogen bond O1-H···N5 2.04 Å | 4.02
4: H17-O1-C2-C3 -177°; O1-C2-C3-C4 68°; C2-C3-C4-N5 -173°; C3-C4-N5-C6 107°; N5-C6-C7-C8 143° | 7.97

## CC#C/C=C/C=C/O

1: C4-C5-C6-C7 -180°; C6-C7-O8-H16 0° | 0.00
2: C4-C5-C6-C7 -180°; C6-C7-O8-H16 -179° | 4.08
3: C4-C5-C6-C7 33°; C6-C7-O8-H16 3° | 13.33
4: C4-C5-C6-C7 -33°; C6-C7-O8-H16 171° | 17.35

## CC#C/C=C\C=C/O

1: C4-C5-C6-C7 34°; C6-C7-O8-H16 -18° | 0.00
2: C4-C5-C6-C7 180°; C6-C7-O8-H16 0° | 1.96
3: C4-C5-C6-C7 180°; C6-C7-O8-H16 179° | 3.18
4: C4-C5-C6-C7 46°; C6-C7-O8-H16 175° | 26.91

## CC#C/C=C\C=C\O

1: C4-C5-C6-C7 -179°; C6-C7-O8-H16 0° | 0.00
2: C4-C5-C6-C7 -180°; C6-C7-O8-H16 -179° | 5.51
3: C4-C5-C6-C7 2°; C6-C7-O8-H16 0° | 12.77
4: C4-C5-C6-C7 1°; C6-C7-O8-H16 -179° | 16.66